**Calculated proton affinities of OCCC1CCSCN1 (isolated molecules, 298.15 K, machine-learned potential, ±0.02 eV)**

ion formed: atom; proton affinity (eV)
OCCC1CCSC[NH2+]1: N; 10.016
OCCC1CC[SH+]CN1: S; 8.938